Calculated proton affinities (isolated molecules, 298.15 K, ±3 kJ/mol)

CCCC(=O)Nc1cccc(O)c1:

ion formed	atom	proton affinity (kJ/mol)
CCCC(=[OH+])Nc1cccc(O)c1	O	905.8
CCCC(=O)Nc1cccc([OH2+])c1	O	763.7

CCCC(=O)Nc1cccc(OC(C)=O)c1:

ion formed	atom	proton affinity (kJ/mol)
CCCC(=[OH+])Nc1cccc(OC(C)=O)c1	O	898.7
CCCC(=O)Nc1cccc(OC(C)=[OH+])c1	O	879.9

CCCC(=O)Nc1cccc([N+](=O)[O-])c1:

ion formed	atom	proton affinity (kJ/mol)
CCCC(=[OH+])Nc1cccc([N+](=O)[O-])c1	O	865.4